(RbF)15 clusters by shape (machine-learned potential, ±0.017 eV), calculated:

shape: block of 2 × 3 × 5 atoms, stack of 3 rings of 10 atoms, stack of 5 rings of 6 atoms
neighbours per atom: 3.9, 3.3, 3.6
length × width × height (Å): 11.0 × 5.5 × 2.9, 8.8 × 8.4 × 5.4, 10.8 × 5.5 × 4.8
energy above the lowest of the shapes tried (eV): 0.00, 1.79, 0.55

Lowest (Å):
30
Rb15F15
Rb      0.038      0.173      0.321
F       0.128      0.100      2.949
Rb      0.025      0.064      5.653
F       0.126      0.112      8.355
Rb      0.032      0.191     10.981
F       0.083      2.808      0.246
Rb      0.039      2.809      2.966
F       0.104      2.815      5.648
Rb      0.037      2.821      8.330
F       0.081      2.827     11.050
Rb      0.006      5.443      0.317
F       0.099      5.519      2.943
Rb     -0.003      5.563      5.644
F       0.102      5.531      8.346
Rb      0.011      5.463     10.972
F       2.570      0.210      0.361
Rb      2.847      0.076      2.968
F       2.676      0.136      5.652
Rb      2.845      0.086      8.337
F       2.564      0.224     10.944
Rb      2.846      2.826      0.173
F       2.790      2.828      2.911
Rb      2.897      2.833      5.649
F       2.789      2.836      8.387
Rb      2.844      2.839     11.127
F       2.539      5.439      0.352
Rb      2.817      5.580      2.959
F       2.649      5.527      5.644
Rb      2.820      5.587      8.328
F       2.543      5.452     10.936